A distorted molecule: calculated positions (Å) and forces (meV/Å, ±9); atoms in the order of the SMILES, hydrogens last

C=C[C@@H](S/C=C/OC(C)=O)c1ccc(C)cc1

Energy above the relaxed shape: 149 meV

{"atoms": ["C", "C", "C", "S", "C", "C", "O", "C", "C", "O", "C", "C", "C", "C", "C", "C", "C", "H", "H", "H", "H", "H", "H", "H", "H", "H", "H", "H", "H", "H", "H", "H", "H"],
 "positions": [[-1.551, 0.796, 2.437], [-0.533, 1.124, 1.641], [0.087, 0.176, 0.665], [-0.279, 0.703, -1.059], [-2.027, 0.622, -1.046], [-2.664, -0.137, -1.937], [-4.04, -0.082, -1.999], [-4.653, -0.945, -2.862], [-6.135, -0.743, -2.818], [-4.063, -1.736, -3.541], [1.585, 0.09, 0.789], [2.391, 1.218, 0.622], [3.77, 1.123, 0.745], [4.385, -0.095, 1.04], [5.879, -0.181, 1.179], [3.577, -1.216, 1.201], [2.194, -1.126, 1.076], [-1.975, 1.508, 3.129], [-1.978, -0.199, 2.416], [-0.118, 2.124, 1.667], [-0.345, -0.817, 0.792], [-2.576, 1.242, -0.35], [-2.186, -0.793, -2.648], [-6.353, 0.194, -3.095], [-6.615, -1.452, -3.482], [-6.492, -0.876, -1.8], [1.939, 2.172, 0.38], [4.379, 2.008, 0.61], [6.197, -1.206, 1.355], [6.376, 0.179, 0.278], [6.229, 0.428, 2.012], [4.031, -2.173, 1.426], [1.584, -2.012, 1.203]],
 "forces": [[-14.0, -33.0, -8.0], [18.0, -10.0, -5.0], [-37.0, -4.0, -1.0], [-21.0, -2.0, -10.0], [10.0, -22.0, -16.0], [25.0, 30.0, 12.0], [-3.0, 7.0, 2.0], [-23.0, -92.0, 23.0], [759.0, -3286.0, 993.0], [34.0, -8.0, -20.0], [24.0, -2.0, 18.0], [28.0, 8.0, -13.0], [-34.0, 4.0, 9.0], [39.0, 19.0, -5.0], [-25.0, 23.0, -18.0], [-11.0, -16.0, 8.0], [7.0, 10.0, -8.0], [-1.0, 9.0, 6.0], [5.0, 20.0, 2.0], [5.0, 8.0, 2.0], [2.0, 6.0, 6.0], [-4.0, 7.0, 5.0], [-4.0, -2.0, 1.0], [-818.0, 3498.0, -1042.0], [24.0, -54.0, 26.0], [17.0, -77.0, 16.0], [1.0, -7.0, 5.0], [-3.0, -8.0, -1.0], [11.0, -19.0, 3.0], [-6.0, -7.0, 11.0], [1.0, -2.0, 1.0], [-1.0, 7.0, 0.0], [-5.0, -8.0, -1.0]]}